Vibrations, computed (isolated molecules, harmonic)

**O=C(CC(F)(F)c1ccc([N+](=O)[O-])cc1)[C@H]1CS[C@H]2CCC[C@H]2C1, C17H19F2NO3S**

Frequencies (harmonic, cm-1): 16, 32, 35, 42, 50, 70, 87, 104, 121, 144, 151, 189, 217, 226, 255, 261, 271, 282, 322, 331, 346, 360, 366, 416, 446, 454, 483, 486, 521, 539, 550, 585, 594, 614, 635, 636, 682, 713, 727, 751, 760, 778, 826, 853, 855, 867, 876, 881, 887, 898, 918, 936, 945, 966, 989, 1002, 1003, 1030, 1035, 1039, 1055, 1078, 1094, 1109, 1125, 1132, 1139, 1150, 1170, 1175, 1190, 1200, 1211, 1235, 1240, 1250, 1272, 1284, 1295, 1316, 1326, 1328, 1338, 1346, 1347, 1348, 1349, 1355, 1364, 1382, 1387, 1399, 1439, 1456, 1478, 1483, 1490, 1496, 1511, 1535, 1587, 1654, 1656, 1761, 3031, 3036, 3037, 3046, 3048, 3050, 3054, 3060, 3062, 3097, 3104, 3105, 3108, 3115, 3131, 3210, 3217, 3234, 3236
Zero-point energy: 9.297 eV
Entropy at 298.15 K (vibrations below 60 cm^-1 counted as 60): 635.7 J/(mol K)
Rotational constants (GHz): 0.261, 0.227, 0.153

**O=C(CC(F)(F)c1ccc([N+](=O)[O-])cc1)[C@H]1CS[C@@H]2CCC[C@H]2C1, C17H19F2NO3S**

Frequencies (harmonic, cm-1): 14, 18, 34, 49, 62, 63, 75, 90, 118, 145, 151, 166, 178, 205, 241, 267, 274, 296, 309, 324, 338, 351, 362, 412, 418, 445, 466, 482, 491, 537, 542, 585, 587, 624, 636, 662, 693, 717, 757, 764, 777, 792, 796, 842, 858, 867, 874, 881, 902, 917, 917, 928, 970, 971, 992, 1005, 1016, 1025, 1033, 1053, 1068, 1082, 1101, 1115, 1124, 1132, 1142, 1146, 1151, 1168, 1176, 1200, 1218, 1228, 1256, 1260, 1268, 1278, 1284, 1307, 1322, 1325, 1326, 1341, 1344, 1347, 1351, 1358, 1370, 1386, 1388, 1406, 1439, 1460, 1467, 1488, 1494, 1500, 1521, 1535, 1589, 1654, 1657, 1767, 2998, 3006, 3014, 3022, 3037, 3052, 3060, 3064, 3072, 3073, 3093, 3109, 3119, 3125, 3127, 3205, 3219, 3235, 3237
Zero-point energy: 9.285 eV
Entropy at 298.15 K (vibrations below 60 cm^-1 counted as 60): 645.4 J/(mol K)
Rotational constants (GHz): 0.245, 0.180, 0.122

**C=CN(c1cnc(F)[nH]1)c1cc(NC(C)=O)cc(NC)c1N, C14H17FN6O**

Frequencies (harmonic, cm-1): 11, 31, 34, 38, 46, 60, 77, 91, 122, 130, 160, 178, 209, 224, 228, 249, 273, 276, 300, 313, 324, 345, 356, 386, 389, 421, 465, 477, 502, 508, 531, 550, 598, 605, 619, 642, 663, 675, 696, 704, 707, 720, 744, 793, 801, 821, 833, 848, 863, 893, 940, 956, 997, 1005, 1009, 1034, 1046, 1056, 1072, 1110, 1146, 1158, 1176, 1177, 1217, 1243, 1248, 1266, 1270, 1289, 1305, 1329, 1354, 1404, 1423, 1431, 1449, 1453, 1469, 1479, 1486, 1498, 1502, 1517, 1531, 1557, 1574, 1623, 1634, 1646, 1657, 1677, 1685, 1760, 2997, 3054, 3085, 3130, 3140, 3161, 3165, 3187, 3188, 3244, 3266, 3275, 3510, 3558, 3614, 3644, 3668
Zero-point energy: 8.448 eV
Entropy at 298.15 K (vibrations below 60 cm^-1 counted as 60): 642.7 J/(mol K)
Rotational constants (GHz): 0.298, 0.221, 0.158

**CC(C)(c1nnnn1[C@](F)(CCO)S(C)(=O)=O)[C@@H](F)CCl, C10H17ClF2N4O3S**

Frequencies (harmonic, cm-1): 27, 33, 37, 49, 61, 68, 94, 121, 124, 148, 163, 175, 192, 210, 227, 235, 246, 252, 263, 274, 289, 302, 322, 337, 339, 368, 373, 383, 412, 452, 459, 469, 502, 538, 552, 568, 615, 624, 725, 767, 775, 797, 852, 865, 870, 940, 947, 952, 977, 984, 989, 1028, 1031, 1038, 1054, 1082, 1103, 1112, 1122, 1127, 1184, 1188, 1192, 1206, 1227, 1239, 1249, 1268, 1298, 1318, 1344, 1356, 1364, 1384, 1392, 1392, 1404, 1413, 1416, 1431, 1436, 1453, 1463, 1465, 1473, 1491, 1501, 1506, 1510, 1519, 1541, 3033, 3050, 3061, 3066, 3076, 3077, 3108, 3108, 3125, 3138, 3138, 3168, 3169, 3179, 3194, 3196, 3843
Zero-point energy: 7.959 eV
Entropy at 298.15 K (vibrations below 60 cm^-1 counted as 60): 651.6 J/(mol K)
Rotational constants (GHz): 0.437, 0.199, 0.179

**C=C[C@]12[C@H](Br)CC[C@]1(B(O)O)CCN2C(F)F, C10H15BBrF2NO2**

Frequencies (harmonic, cm-1): 56, 66, 72, 89, 108, 122, 162, 178, 199, 223, 241, 264, 273, 293, 300, 339, 356, 370, 392, 469, 508, 546, 572, 588, 611, 642, 648, 666, 723, 750, 768, 817, 847, 857, 860, 930, 935, 954, 966, 973, 1008, 1027, 1031, 1032, 1052, 1058, 1080, 1100, 1119, 1133, 1155, 1168, 1190, 1226, 1235, 1259, 1274, 1279, 1288, 1297, 1310, 1319, 1332, 1367, 1375, 1377, 1396, 1429, 1445, 1465, 1496, 1513, 1518, 1538, 1688, 3061, 3072, 3076, 3079, 3103, 3121, 3123, 3134, 3137, 3145, 3159, 3173, 3257, 3619, 3846
Zero-point energy: 6.969 eV
Entropy at 298.15 K (vibrations below 60 cm^-1 counted as 60): 537.0 J/(mol K)
Rotational constants (GHz): 0.430, 0.367, 0.277